Deprotonation enthalpies (computed, gas phase, 298.15 K, machine-learned potential, ±2 kJ/mol)

C#Cc1ncc(OC)cn1

ion formed: atom | deprotonation enthalpy (kJ/mol)
[C-]#Cc1ncc(OC)cn1: C | 1547.6

CN(C)CC(=O)OCS(C)(=O)=O

CN(C)[CH-]C(=O)OCS(C)(=O)=O: C | 1465.3
[CH2-]S(=O)(=O)COC(=O)CN(C)C: C | 1501.0
CN(C)CC(=O)O[CH-]S(C)(=O)=O: C | 1512.2

C#CCN=CCF

[C-]#CCN=CCF: C | 1552.8

CN(C)CC=CC(=O)CC(N)=O

CN(C)CC=CC(=O)[CH-]C(N)=O: C | 1411.3
CN(C)CC=CC(=O)CC([NH-])=O: N | 1480.2

CS(=O)(=O)c1nccc(C(N)=O)n1

CS(=O)(=O)c1nccc(C([NH-])=O)n1: N | 1442.0
[CH2-]S(=O)(=O)c1nccc(C(N)=O)n1: C | 1500.8

ON=CCNC1CCC1

[O-]N=CCNC1CCC1: O | 1496.7
ON=CC[N-]C1CCC1: N | 1590.1

COCSCC(N)=O

COCSCC([NH-])=O: N | 1482.3
COCS[CH-]C(N)=O: C | 1508.2

O=C(CO)C1CO1

O=C([CH-]O)C1CO1: C | 1491.0
O=C(C[O-])C1CO1: O | 1524.6
O=C(CO)[C-]1CO1: C | 1543.5